**Calculated bond lengths and angles (isolated molecules, atoms numbered as in the SMILES, hydrogens last)**

**C/C=C\[C@@H](O)C(C)(C)C**

bond: length (Å)
- C1-C2: 1.497
- C2=C3: 1.337
- C3-C4: 1.498
- C4-O5: 1.430
- C4-C6: 1.539
- C6-C7: 1.528
- C6-C8: 1.527
- C6-C9: 1.526
- C1-H10: 1.091
- C1-H11: 1.090
- C1-H12: 1.087
- C2-H13: 1.085
- C3-H14: 1.084
- C4-H15: 1.095
- O5-H16: 0.959
- C7-H17: 1.092
- C7-H18: 1.087
- C7-H19: 1.091
- C8-H20: 1.091
- C8-H21: 1.090
- C8-H22: 1.089
- C9-H23: 1.092
- C9-H24: 1.090
- C9-H25: 1.090

angle: value (degrees)
- C1-C2-C3: 127.3
- C2-C3-C4: 127.1
- C3-C4-O5: 109.2
- C3-C4-C6: 114.0
- O5-C4-C6: 107.5
- C4-C6-C7: 108.5
- C4-C6-C8: 111.1
- C4-C6-C9: 108.6
- C7-C6-C8: 109.5
- C7-C6-C9: 109.2
- C8-C6-C9: 109.9

**C=C/C=C(\C(=O)B(O)O)C(F)F**

bond: length (Å)
- C1=C2: 1.340
- C2-C3: 1.450
- C3=C4: 1.349
- C4-C5: 1.485
- C5=O6: 1.229
- C5-B7: 1.614
- B7-O8: 1.348
- B7-O9: 1.354
- C4-C10: 1.503
- C10-F11: 1.355
- C10-F12: 1.366
- C1-H13: 1.082
- C1-H14: 1.080
- C2-H15: 1.079
- C3-H16: 1.084
- O8-H17: 0.965
- O9-H18: 0.960
- C10-H19: 1.087

angle: value (degrees)
- C1-C2-C3: 120.5
- C2-C3-C4: 127.4
- C3-C4-C5: 124.3
- C3-C4-C10: 120.0
- C5-C4-C10: 115.7
- C4-C5-O6: 121.4
- C4-C5-B7: 123.8
- O6-C5-B7: 114.8
- C5-B7-O8: 116.4
- C5-B7-O9: 121.4
- O8-B7-O9: 122.1
- C4-C10-F11: 111.3
- C4-C10-F12: 108.7
- F11-C10-F12: 107.0

**c1ccc(Cc2cc3ccccc3o2)cc1**

bond: length (Å)
- C1:C2: 1.390
- C2:C3: 1.391
- C3:C4: 1.393
- C4-C5: 1.504
- C5-C6: 1.489
- C6:C7: 1.353
- C7:C8: 1.442
- C8:C9: 1.397
- C9:C10: 1.388
- C10:C11: 1.402
- C11:C12: 1.390
- C12:C13: 1.384
- C13:O14: 1.365
- C4:C15: 1.394
- C15:C16: 1.390
- C16:C1: 1.391
- O14:C6: 1.374
- C13:C8: 1.397
- C1-H17: 1.081
- C2-H18: 1.081
- C3-H19: 1.082
- C5-H20: 1.092
- C5-H21: 1.092
- C7-H22: 1.076
- C9-H23: 1.081
- C10-H24: 1.081
- C11-H25: 1.081
- C12-H26: 1.080
- C15-H27: 1.083
- C16-H28: 1.081

angle: value (degrees)
- C2-C1-C16: 119.7
- C1-C2-C3: 120.0
- C2-C3-C4: 120.6
- C3-C4-C5: 120.6
- C3-C4-C15: 118.9
- C5-C4-C15: 120.5
- C4-C5-C6: 111.9
- C5-C6-C7: 132.9
- C5-C6-O14: 115.2
- C7-C6-O14: 111.9
- C6-C7-C8: 106.2
- C7-C8-C9: 135.7
- C7-C8-C13: 105.4
- C9-C8-C13: 118.9

**NC(=O)N(N)[C@@H](c1cnn[nH]1)[C@@H](O)C(=O)Oc1ccccn1**

bond: length (Å)
- N1-C2: 1.362
- C2=O3: 1.222
- C2-N4: 1.378
- N4-N5: 1.398
- N4-C6: 1.460
- C6-C7: 1.495
- C7:C8: 1.373
- C8:N9: 1.359
- N9:N10: 1.302
- N10:N11: 1.340
- C6-C12: 1.552
- C12-O13: 1.401
- C12-C14: 1.510
- C14=O15: 1.206
- C14-O16: 1.347
- O16-C17: 1.393
- C17:C18: 1.384
- C18:C19: 1.387
- C19:C20: 1.391
- C20:C21: 1.387
- C21:N22: 1.339
- N11:C7: 1.356
- N22:C17: 1.316
- N1-H23: 1.004
- N1-H24: 1.002
- N5-H25: 1.017
- N5-H26: 1.012
- C6-H27: 1.089
- C8-H28: 1.075
- N11-H29: 1.010
- C12-H30: 1.088
- O13-H31: 0.963
- C18-H32: 1.079
- C19-H33: 1.080
- C20-H34: 1.079
- C21-H35: 1.081

angle: value (degrees)
- N1-C2-O3: 123.9
- N1-C2-N4: 115.2
- O3-C2-N4: 120.9
- C2-N4-N5: 119.4
- C2-N4-C6: 117.4
- N5-N4-C6: 123.2
- N4-C6-C7: 110.9
- N4-C6-C12: 112.4
- C7-C6-C12: 115.3
- C6-C7-C8: 129.7
- C6-C7-N11: 127.1
- C8-C7-N11: 103.1
- C7-C8-N9: 109.2
- C8-N9-N10: 108.7

**O=[N+]([O-])c1cscc1Br**

bond: length (Å)
- O1=N2: 1.220
- N2-O3: 1.224
- N2-C4: 1.451
- C4:C5: 1.367
- C5:S6: 1.695
- S6:C7: 1.710
- C7:C8: 1.364
- C8-Br9: 1.867
- C8:C4: 1.428
- C5-H10: 1.076
- C7-H11: 1.076

angle: value (degrees)
- O1-N2-O3: 125.2
- O1-N2-C4: 118.1
- O3-N2-C4: 116.7
- N2-C4-C5: 120.0
- N2-C4-C8: 126.8
- C5-C4-C8: 113.2
- C4-C5-S6: 111.2
- C5-S6-C7: 92.5
- S6-C7-C8: 112.0
- C7-C8-Br9: 121.0
- C7-C8-C4: 111.1
- Br9-C8-C4: 127.9

**Cc1ccc(C(O)(O)CCC(=O)O)cc1**

bond: length (Å)
- C1-C2: 1.503
- C2:C3: 1.395
- C3:C4: 1.389
- C4:C5: 1.394
- C5-C6: 1.519
- C6-O7: 1.394
- C6-O8: 1.419
- C6-C9: 1.538
- C9-C10: 1.524
- C10-C11: 1.498
- C11=O12: 1.210
- C11-O13: 1.342
- C5:C14: 1.391
- C14:C15: 1.392
- C15:C2: 1.393
- C1-H16: 1.089
- C1-H17: 1.088
- C1-H18: 1.091
- C3-H19: 1.083
- C4-H20: 1.082
- O7-H21: 0.969
- O8-H22: 0.962
- C9-H23: 1.090
- C9-H24: 1.089
- C10-H25: 1.090
- C10-H26: 1.091
- O13-H27: 0.966
- C14-H28: 1.080
- C15-H29: 1.083

angle: value (degrees)
- C1-C2-C3: 120.8
- C1-C2-C15: 121.1
- C3-C2-C15: 118.1
- C2-C3-C4: 121.0
- C3-C4-C5: 120.6
- C4-C5-C6: 119.7
- C4-C5-C14: 118.9
- C6-C5-C14: 121.4
- C5-C6-O7: 107.2
- C5-C6-O8: 110.6
- C5-C6-C9: 110.0
- O7-C6-O8: 110.7
- O7-C6-C9: 112.8
- O8-C6-C9: 105.5